Bond lengths and angles, calculated (gas phase, atoms numbered as in the SMILES, hydrogens last)

C#C[C@@H]1[C@@H]2CCC[C@H](N(C)c3cnc4ccccc4c3)[C@@H]12:

bond	length (Å)
C1#C2	1.206
C2-C3	1.440
C3-C4	1.517
C4-C5	1.504
C5-C6	1.568
C6-C7	1.555
C7-C8	1.575
C8-N9	1.467
N9-C10	1.449
N9-C11	1.404
C11:C12	1.430
C12:N13	1.306
N13:C14	1.368
C14:C15	1.412
C15:C16	1.373
C16:C17	1.412
C17:C18	1.372
C18:C19	1.415
C19:C20	1.417
C8-C21	1.508
C21-C3	1.517
C21-C4	1.494
C20:C11	1.374
C19:C14	1.413

angle	value (degrees)
C1-C2-C3	178.4
C2-C3-C4	121.4
C2-C3-C21	116.3
C4-C3-C21	59.0
C3-C4-C5	137.7
C3-C4-C21	60.5
C5-C4-C21	109.5
C4-C5-C6	104.1
C5-C6-C7	115.1
C6-C7-C8	116.4
C7-C8-N9	112.3
C7-C8-C21	103.2
N9-C8-C21	116.8
C8-N9-C10	113.9

C#C[C@@H]1[C@@H]2CCCC[C@@H]2[C@H]1/N=N/[C@H]1CCCC[C@@H]1C(C)(C)C:

bond	length (Å)
C1#C2	1.207
C2-C3	1.452
C3-C4	1.556
C4-C5	1.516
C5-C6	1.536
C6-C7	1.541
C7-C8	1.528
C8-C9	1.523
C9-C10	1.546
C10-N11	1.453
N11=N12	1.242
N12-C13	1.466
C13-C14	1.529
C14-C15	1.520
C15-C16	1.520
C16-C17	1.525
C17-C18	1.536
C18-C19	1.560
C19-C20	1.532
C19-C21	1.533
C19-C22	1.530
C10-C3	1.547
C18-C13	1.539
C9-C4	1.553

angle	value (degrees)
C1-C2-C3	178.3
C2-C3-C4	119.5
C2-C3-C10	118.3
C4-C3-C10	88.5
C3-C4-C5	115.8
C3-C4-C9	88.1
C5-C4-C9	109.6
C4-C5-C6	110.2
C5-C6-C7	112.6
C6-C7-C8	111.5
C7-C8-C9	108.1
C8-C9-C10	119.7
C8-C9-C4	114.8
C10-C9-C4	88.7

C#C[C@@H]1[C@H]2CNCS[C@@H]2[C@@H](C(=O)OC)[C@@H]2CCOC[C@]12Br:

bond	length (Å)
C1#C2	1.205
C2-C3	1.465
C3-C4	1.544
C4-C5	1.536
C5-N6	1.454
N6-C7	1.435
C7-S8	1.828
S8-C9	1.818
C9-C10	1.525
C10-C11	1.515
C11=O12	1.204
C11-O13	1.339
O13-C14	1.434
C10-C15	1.541
C15-C16	1.532
C16-C17	1.519
C17-O18	1.418
O18-C19	1.405
C19-C20	1.527
C20-Br21	1.974
C20-C3	1.540
C9-C4	1.524
C20-C15	1.533

angle	value (degrees)
C1-C2-C3	177.9
C2-C3-C4	110.5
C2-C3-C20	111.4
C4-C3-C20	112.9
C3-C4-C5	109.3
C3-C4-C9	109.9
C5-C4-C9	110.9
C4-C5-N6	115.7
C5-N6-C7	113.3
N6-C7-S8	114.6
C7-S8-C9	95.7
S8-C9-C10	108.5
S8-C9-C4	110.8
C10-C9-C4	112.0

C#C[C@@H]1C[C@@](Br)(C=C)N(C(=O)O)S1:

bond	length (Å)
C1#C2	1.204
C2-C3	1.452
C3-C4	1.527
C4-C5	1.535
C5-Br6	1.983
C5-C7	1.501
C7=C8	1.329
C5-N9	1.442
N9-C10	1.367
C10=O11	1.204
C10-O12	1.352
N9-S13	1.733
S13-C3	1.816

angle	value (degrees)
C1-C2-C3	179.5
C2-C3-C4	114.0
C2-C3-S13	110.6
C4-C3-S13	101.9
C3-C4-C5	105.7
C4-C5-Br6	107.1
C4-C5-C7	111.1
C4-C5-N9	105.7
Br6-C5-C7	107.5
Br6-C5-N9	111.7
C7-C5-N9	113.6
C5-C7-C8	124.6
C5-N9-C10	122.6
C5-N9-S13	115.4

C#C[C@@H]1C[C@](Br)(C=C)N(C(=O)O)S1:

bond	length (Å)
C1#C2	1.204
C2-C3	1.453
C3-C4	1.525
C4-C5	1.518
C5-Br6	2.021
C5-C7	1.497
C7=C8	1.332
C5-N9	1.437
N9-C10	1.369
C10=O11	1.206
C10-O12	1.347
N9-S13	1.748
S13-C3	1.820

angle	value (degrees)
C1-C2-C3	179.7
C2-C3-C4	113.9
C2-C3-S13	110.0
C4-C3-S13	103.2
C3-C4-C5	106.6
C4-C5-Br6	107.0
C4-C5-C7	115.5
C4-C5-N9	105.2
Br6-C5-C7	105.6
Br6-C5-N9	109.1
C7-C5-N9	114.2
C5-C7-C8	123.5
C5-N9-C10	122.6
C5-N9-S13	114.8